Calculated conformers (gas phase, atoms numbered as in the SMILES, hydrogens last, ±0.004 eV)

**CC(C)(C)N(/C=C/c1ccccc1)S(=O)(=O)c1ccccn1**

conformer: shape | ΔE (eV)
1: C1-C2-N5-C6 -32°; C2-N5-C6-C7 143°; C6-C7-C8-C9 -28°; C2-N5-S14-O15 -2°; N5-S14-C17-C18 129° | 0.000
2: C1-C2-N5-C6 5°; C2-N5-C6-C7 -126°; C6-C7-C8-C9 24°; C2-N5-S14-O15 31°; N5-S14-C17-C18 140° | 0.030
3: C1-C2-N5-C6 38°; C2-N5-C6-C7 -130°; C6-C7-C8-C9 23°; C2-N5-S14-O15 -161°; N5-S14-C17-C18 -134° | 0.030
4: C1-C2-N5-C6 19°; C2-N5-C6-C7 58°; C6-C7-C8-C9 -163°; C2-N5-S14-O15 -167°; N5-S14-C17-C18 -137° | 0.059
5: C1-C2-N5-C6 -45°; C2-N5-C6-C7 -115°; C6-C7-C8-C9 20°; C2-N5-S14-O15 179°; N5-S14-C17-C18 137° | 0.060

**CC(C)(C)N(CC(F)F)[C@H]1[C@H]2CC[C@H]2N[C@H]1CNc1cccnn1**

1: C1-C2-N5-C6 -172°; C2-N5-C6-C7 102°; N5-C6-C7-F8 -175°; C2-N5-C10-C11 139°; N15-C16-C17-N18 -65° | 0.000
2: C1-C2-N5-C6 65°; C2-N5-C6-C7 103°; N5-C6-C7-F8 -178°; C2-N5-C10-C11 135°; N15-C16-C17-N18 -166° | 0.084
3: C1-C2-N5-C6 -153°; C2-N5-C6-C7 -63°; N5-C6-C7-F8 -173°; C2-N5-C10-C11 135°; N15-C16-C17-N18 -49° | 0.172
4: C1-C2-N5-C6 -39°; C2-N5-C6-C7 -60°; N5-C6-C7-F8 -56°; C2-N5-C10-C11 129°; N15-C16-C17-N18 -176°; hydrogen bond N18-H···N5 2.07 Å | 0.251
5: C1-C2-N5-C6 57°; C2-N5-C6-C7 -107°; N5-C6-C7-F8 176°; C2-N5-C10-C11 91°; N15-C16-C17-N18 -65° | 0.260

**CC(C)(C)N(CC(F)F)[C@H]1[C@H]2CC[C@@H]2N[C@@H]1CNc1cccnn1**

1: C1-C2-N5-C6 24°; C2-N5-C6-C7 86°; N5-C6-C7-F8 -70°; C2-N5-C10-C11 154°; N15-C16-C17-N18 174° | 0.000
2: C1-C2-N5-C6 -81°; C2-N5-C6-C7 72°; N5-C6-C7-F8 -91°; C2-N5-C10-C11 100°; N15-C16-C17-N18 58° | 0.011
3: C1-C2-N5-C6 81°; C2-N5-C6-C7 -65°; N5-C6-C7-F8 -143°; C2-N5-C10-C11 96°; N15-C16-C17-N18 172° | 0.037
4: C1-C2-N5-C6 -98°; C2-N5-C6-C7 68°; N5-C6-C7-F8 -168°; C2-N5-C10-C11 42°; N15-C16-C17-N18 -53° | 0.112
5: C1-C2-N5-C6 95°; C2-N5-C6-C7 -79°; N5-C6-C7-F8 73°; C2-N5-C10-C11 -142°; N15-C16-C17-N18 58° | 0.142

**CC(C)(C)N(CC(F)F)[C@H]1[C@@H]2CC[C@H]2N[C@H]1CNc1cccnn1**

1: C1-C2-N5-C6 -38°; C2-N5-C6-C7 -72°; N5-C6-C7-F8 -153°; C2-N5-C10-C11 129°; N15-C16-C17-N18 -64° | 0.000
2: C1-C2-N5-C6 -178°; C2-N5-C6-C7 124°; N5-C6-C7-F8 -71°; C2-N5-C10-C11 148°; N15-C16-C17-N18 -60° | 0.006
3: C1-C2-N5-C6 -154°; C2-N5-C6-C7 -74°; N5-C6-C7-F8 -153°; C2-N5-C10-C11 134°; N15-C16-C17-N18 -59° | 0.025
4: C1-C2-N5-C6 -155°; C2-N5-C6-C7 -69°; N5-C6-C7-F8 82°; C2-N5-C10-C11 146°; N15-C16-C17-N18 -55° | 0.036